**Enthalpies of isomers of C8H8S (computed, gas phase, 298.15 K, ±0.8 kJ/mol)**

{"isomer": "C=C/C=C/c1cccs1", "delta_h_relative_to_the_lowest_isomer_listed_kj_per_mol": 0}
{"isomer": "C=C/C=C\\c1cccs1", "delta_h_relative_to_the_lowest_isomer_listed_kj_per_mol": 10}